Conformers, computed (gas phase, atoms numbered as in the SMILES, hydrogens last, ±0.4 kJ/mol):

NC[C@]1(C#Cc2ccc(C(N)=O)cc2)CCC[C@H](OC(F)(F)F)C1:

{"conformer": "1", "shape": "H25-N1-C2-C3 -173°; N1-C2-C3-C4 -60°; C8-C9-C10-N11 -19°; C9-C10-N11-H31 -22°; C17-C18-O19-C20 130°; C2 on C3 equatorial; C4 on C3 axial; O19 on C18 equatorial", "delta_e_kj_per_mol": 0.0}
{"conformer": "2", "shape": "H25-N1-C2-C3 62°; N1-C2-C3-C4 57°; C8-C9-C10-N11 19°; C9-C10-N11-H31 172°; C17-C18-O19-C20 114°; C2 on C3 equatorial; C4 on C3 axial; O19 on C18 equatorial", "delta_e_kj_per_mol": 0.2}
{"conformer": "3", "shape": "H25-N1-C2-C3 -154°; N1-C2-C3-C4 -177°; C8-C9-C10-N11 -161°; C9-C10-N11-H31 172°; C17-C18-O19-C20 135°; C2 on C3 equatorial; C4 on C3 axial; O19 on C18 equatorial", "delta_e_kj_per_mol": 3.8}
{"conformer": "4", "shape": "H25-N1-C2-C3 -156°; N1-C2-C3-C4 -178°; C8-C9-C10-N11 -161°; C9-C10-N11-H31 23°; C17-C18-O19-C20 132°; C2 on C3 equatorial; C4 on C3 axial; O19 on C18 equatorial", "delta_e_kj_per_mol": 4.1}
{"conformer": "5", "shape": "H25-N1-C2-C3 -82°; N1-C2-C3-C4 -62°; C8-C9-C10-N11 -161°; C9-C10-N11-H31 22°; C17-C18-O19-C20 134°; C2 on C3 equatorial; C4 on C3 axial; O19 on C18 equatorial", "delta_e_kj_per_mol": 8.5}

N#C[C@@H]1CC[C@@H](C2CC2)CC1:

{"conformer": "1", "shape": "C5-C6-C7-C8 -154°; C2 on C3 equatorial; C7 on C6 equatorial", "delta_e_kj_per_mol": 0.0}
{"conformer": "2", "shape": "C5-C6-C7-C8 77°; C2 on C3 equatorial; C7 on C6 equatorial", "delta_e_kj_per_mol": 7.3}
{"conformer": "3", "shape": "C5-C6-C7-C8 -152°", "delta_e_kj_per_mol": 25.7}
{"conformer": "4", "shape": "C5-C6-C7-C8 -85°", "delta_e_kj_per_mol": 26.3}
{"conformer": "5", "shape": "C5-C6-C7-C8 171°", "delta_e_kj_per_mol": 31.8}

N=C(CCCl)C(=O)O:

{"conformer": "1", "shape": "N1-C2-C3-C4 -105°; C2-C3-C4-Cl5 64°; N1-C2-C6-O7 -180°; C2-C6-O8-H14 0°; hydrogen bond O8-H···N1 1.99 Å", "delta_e_kj_per_mol": 0.0}
{"conformer": "2", "shape": "N1-C2-C3-C4 -110°; C2-C3-C4-Cl5 177°; N1-C2-C6-O7 -180°; C2-C6-O8-H14 0°; hydrogen bond O8-H···N1 1.98 Å", "delta_e_kj_per_mol": 5.7}
{"conformer": "3", "shape": "N1-C2-C3-C4 0°; C2-C3-C4-Cl5 180°; N1-C2-C6-O7 1°; C2-C6-O8-H14 180°", "delta_e_kj_per_mol": 6.6}
{"conformer": "4", "shape": "N1-C2-C3-C4 1°; C2-C3-C4-Cl5 -180°; N1-C2-C6-O7 -180°; C2-C6-O8-H14 -180°", "delta_e_kj_per_mol": 8.5}
{"conformer": "5", "shape": "N1-C2-C3-C4 119°; C2-C3-C4-Cl5 -58°; N1-C2-C6-O7 172°; C2-C6-O8-H14 179°", "delta_e_kj_per_mol": 11.2}

CC(=O)c1cc(S)cc(-c2ccccc2)n1:

{"conformer": "1", "shape": "C1-C2-C4-C5 179°; C5-C6-S7-H21 0°; C8-C9-C10-C11 153°", "delta_e_kj_per_mol": 0.0}
{"conformer": "2", "shape": "C1-C2-C4-C5 -179°; C5-C6-S7-H21 -179°; C8-C9-C10-C11 154°", "delta_e_kj_per_mol": 1.3}
{"conformer": "3", "shape": "C1-C2-C4-C5 10°; C5-C6-S7-H21 -180°; C8-C9-C10-C11 157°", "delta_e_kj_per_mol": 23.4}
{"conformer": "4", "shape": "C1-C2-C4-C5 -5°; C5-C6-S7-H21 -1°; C8-C9-C10-C11 22°", "delta_e_kj_per_mol": 23.8}

Fc1ccc(/C=C\Br)cc1:

{"conformer": "1", "shape": "C4-C5-C6-C7 29°", "delta_e_kj_per_mol": 0.0}
{"conformer": "2", "shape": "C4-C5-C6-C7 -90°", "delta_e_kj_per_mol": 7.0}

N#C[C@H]1CC[C@H]2C[C@H]3CCN(CO)[C@H]3[C@H]2C1:

{"conformer": "1", "shape": "C10-N11-C12-O13 170°; N11-C12-O13-H32 -60°; C2 on C3 equatorial; C7 on C6 axial; C14 on C15 equatorial", "delta_e_kj_per_mol": 0.0}
{"conformer": "2", "shape": "C10-N11-C12-O13 -64°; N11-C12-O13-H32 178°; C2 on C3 equatorial; C7 on C6 axial; C14 on C15 equatorial", "delta_e_kj_per_mol": 2.9}
{"conformer": "3", "shape": "C10-N11-C12-O13 -66°; N11-C12-O13-H32 76°; C2 on C3 equatorial; C7 on C6 axial; C14 on C15 equatorial", "delta_e_kj_per_mol": 7.6}
{"conformer": "4", "shape": "C10-N11-C12-O13 -62°; N11-C12-O13-H32 -179°; C2 on C3 equatorial; C7 on C6 axial; C14 on C15 equatorial", "delta_e_kj_per_mol": 7.9}